**Proton affinities (calculated, gas phase, 298.15 K, ±0.5 kcal/mol)**

C=CC1COC(CO)C1:

{"ion_formed": "C=CC1C[OH+]C(CO)C1", "atom": "O", "proton_affinity_kcal_per_mol": 204.0}

CCc1cc([N+](=O)[O-])ccn1:

{"ion_formed": "CCc1cc([N+](=O)[O-])cc[nH+]1", "atom": "N", "proton_affinity_kcal_per_mol": 214.6}

O=C(NC1Cc2cnncc2C1)c1cnnnc1:

{"ion_formed": "O=C(NC1Cc2cn[nH+]cc2C1)c1cnnnc1", "atom": "N", "proton_affinity_kcal_per_mol": 226.0}
{"ion_formed": "O=C(NC1Cc2cnncc2C1)c1cn[nH+]nc1", "atom": "N", "proton_affinity_kcal_per_mol": 208.8}
{"ion_formed": "O=C(NC1Cc2cnncc2C1)c1cnn[nH+]c1", "atom": "N", "proton_affinity_kcal_per_mol": 206.4}
{"ion_formed": "[OH+]=C(NC1Cc2cnncc2C1)c1cnnnc1", "atom": "O", "proton_affinity_kcal_per_mol": 195.9}

c1cnc(-c2cccs2)nc1:

{"ion_formed": "c1cnc(-c2cccs2)[nH+]c1", "atom": "N", "proton_affinity_kcal_per_mol": 219.6}

O=C(NC(C1CC1)C(F)(F)F)c1ccccc1:

{"ion_formed": "[OH+]=C(NC(C1CC1)C(F)(F)F)c1ccccc1", "atom": "O", "proton_affinity_kcal_per_mol": 213.5}

CCOC(=S)C[SiH3]:

{"ion_formed": "CCOC(=[SH+])C[SiH3]", "atom": "S", "proton_affinity_kcal_per_mol": 208.5}
{"ion_formed": "CC[OH+]C(=S)C[SiH3]", "atom": "O", "proton_affinity_kcal_per_mol": 180.1}

C#Cc1c[nH]c2cc(S)ccc12:

{"ion_formed": "C#Cc1c[nH]c2cc([SH2+])ccc12", "atom": "S", "proton_affinity_kcal_per_mol": 194.1}

COc1ccc(C2CC2)c(C)c1:

{"ion_formed": "C[OH+]c1ccc(C2CC2)c(C)c1", "atom": "O", "proton_affinity_kcal_per_mol": 191.8}